**Electron affinities of radicals, calculated (gas phase, 298.15 K, ±2 kJ/mol)**

radical,anion,electron affinity (kJ/mol)
CO[C](c1ccccc1)S(C)=O,CO[C-](c1ccccc1)S(C)=O,172
[CH2]S(=O)C(OC)c1ccccc1,[CH2-]S(=O)C(OC)c1ccccc1,180
[CH2]S(=O)(=O)C=O,[CH2-]S(=O)(=O)C=O,268
[CH2]C(=O)Oc1ccnc(C#N)n1,[CH2-]C(=O)Oc1ccnc(C#N)n1,291
O=C(O)[CH]C=NC[N+](=O)[O-],O=C(O)[CH-]C=NC[N+](=O)[O-],322
COC(=O)C1=N[N]C=C1,COC(=O)c1cc[n-]n1,340
[O]C(=O)CC=NC[N+](=O)[O-],O=C([O-])CC=NC[N+](=O)[O-],396